# Conformers of O=C(Oc1ccc2ccccc2c1)c1ccccc1 (computed, isolated molecules, atoms numbered as in the SMILES, hydrogens last, ±0.1 kcal/mol)

| conformer | shape | ΔE (kcal/mol) |
| --- | --- | --- |
| 1 | O1-C2-O3-C4 -2°; C2-O3-C4-C5 -65°; O1-C2-C14-C15 -180° | 0.00 |
| 2 | O1-C2-O3-C4 -1°; C2-O3-C4-C5 136°; O1-C2-C14-C15 180° | 0.35 |
| 3 | O1-C2-O3-C4 0°; C2-O3-C4-C5 -103°; O1-C2-C14-C15 -180° | 0.37 |
| 4 | O1-C2-O3-C4 140°; C2-O3-C4-C5 145°; O1-C2-C14-C15 150° | 5.95 |